Tautomeric equilibria (calculated, gas phase, 298.15 K, machine-learned potential, ±0.5 kcal/mol)

| tautomer A | tautomer B | ΔH (A to B) (kcal/mol) | ΔG (A to B) (kcal/mol) |
| --- | --- | --- | --- |
| CSc1cccc(NCC=O)c1 | CSc1cccc(NC=CO)c1 | 7.3 | 6.0 |
| CSc1cccc(NCC=O)c1 | CSc1cccc(N=CCO)c1 | 4.5 | 4.6 |
| COc1cnc(N)nn1 | COc1cnc(=N)[nH]n1 | 11.5 | 11.2 |
| COc1cnc(N)nn1 | COc1c[nH]c(=N)nn1 | 26.6 | 25.9 |
| C#Cc1cccc(CC(=O)O)c1 | C#Cc1cccc(C=C(O)O)c1 | 21.0 | 21.0 |